## Electron affinities of radicals (computed, isolated molecules, 298.15 K, machine-learned potential, ±3 kJ/mol)

radical                                              anion                                                electron affinity (kJ/mol)
CC(C)(C)CC(C)(C)C1=C(C(Nc2nnco2)[Si](C)(C)C)[N]C=N1  CC(C)(C)CC(C)(C)c1nc[n-]c1C(Nc1nnco1)[Si](C)(C)C     297
CC(C)(C)CC(C)(C)c1nc[nH]c1C([N]c1nnco1)[Si](C)(C)C   CC(C)(C)CC(C)(C)c1nc[nH]c1C([N-]c1nnco1)[Si](C)(C)C  292
CC(C)(C)CC(C)(CC=NC1=N[N]N=N1)c1ccccc1               CC(C)(C)CC(C)(CC=Nc1nn[n-]n1)c1ccccc1                370
CC(C)(C)CC(C1CCC[N]1)C(C)(C)C                        CC(C)(C)CC(C1CCC[N-]1)C(C)(C)C                       98